Deprotonation enthalpies of CC(=O)Oc1cccc(C=O)n1 (calculated, gas phase, 298.15 K, machine-learned potential, ±0.5 kcal/mol)

| ion formed | atom | deprotonation enthalpy (kcal/mol) |
| --- | --- | --- |
| [CH2-]C(=O)Oc1cccc(C=O)n1 | C | 353.2 |